**Acidities, computed (isolated molecules, 298.15 K, machine-learned potential, ±1.9 kJ/mol)**

CC(C)(N)CC=O:

| ion formed | atom | deprotonation enthalpy (kJ/mol) |
| --- | --- | --- |
| CC(C)(N)[CH-]C=O | C | 1500 |
| CC(C)([NH-])CC=O | N | 1611 |

C=Cc1ccc(C)[nH]1:

| ion formed | atom | deprotonation enthalpy (kJ/mol) |
| --- | --- | --- |
| C=Cc1ccc(C)[n-]1 | N | 1480 |